Enthalpies of isomers of C7H8N4O5S (computed, gas phase, 298.15 K, machine-learned potential, ±0.7 kcal/mol):

{"isomer": "CCC(=O)c1nc(S(N)(=O)=O)nnc1C(=O)O", "relative_enthalpy_kcal_per_mol": 0.0}
{"isomer": "COC(=O)c1nc(S(N)(=O)=O)ncc1/C=N/O", "relative_enthalpy_kcal_per_mol": 17.2}